**Bonds broken and formed, computed (isolated molecules, 298.15 K, bond dissociation enthalpies in kcal/mol, from a machine-learned potential, ±0.5 kcal/mol)**

NCC1CCN(S)C1 + O (water) -> NO (hydroxylamine) + CC1CCN(S)C1: ΔH 39.2 kcal/mol
  broken: N-C in NCC1CCN(S)C1 85.8, O-H in O (water) 118.6
  formed: N-O in NO (hydroxylamine) 63.6, C-H in CC1CCN(S)C1 101.6

NCN1CCC(Br)C1 + C (methane) -> CN1CCC(Br)C1 + CN (methylamine): ΔH 8.3 kcal/mol
  broken: N-C in NCN1CCC(Br)C1 73.2, C-H in C (methane) 104.7
  formed: N-C in CN1CCC(Br)C1 76.9, C-H in CN (methylamine) 92.7

NCN1CCC(O)C1 + [H][H] (hydrogen) -> CN1CCC(O)C1 + N (ammonia): ΔH -15.3 kcal/mol
  broken: C-N in NCN1CCC(O)C1 81.8, H-H in [H][H] (hydrogen) 104.1
  formed: C-H in CN1CCC(O)C1 94.0, N-H in N (ammonia) 107.2